## Computed reaction energies (isolated molecules, 298.15 K, from a machine-learned potential, ±3 kJ/mol)

| reaction | ΔH (kJ/mol) | Gibbs energy of reaction (kJ/mol) |
| --- | --- | --- |
| C=Cc1cc(S)on1 → C#Cc1cc(S)on1 + [H][H] | 188 | 151 |
| Clc1ccccc1C1C=C(C2CO2)C1 + Cl → C1=C(C2CO2)CC1c1ccccc1 + ClCl | 125 | 122 |
| Clc1ccc(C2C=C(C3CO3)C2)cc1 + Cl → C1=C(C2CO2)CC1c1ccccc1 + ClCl | 123 | 121 |
| CCC(CN)c1nnnc(C(C)C)c1C(=O)OC → CC=C(CN)c1nnnc(C(C)C)c1C(=O)OC + [H][H] | 115 | 79 |
| COC(=O)c1c(C(C)C)nnnc1C(CN)C(C)Br → CC=C(CN)c1nnnc(C(C)C)c1C(=O)OC + Br | 65 | 17 |